Reaction enthalpies from bond strengths (computed, gas phase, 298.15 K, bond dissociation enthalpies in kcal/mol, ±0.4 kcal/mol)

C=CC(C)CCl + Br -> C=CC(CCl)CBr + [H][H]; broken C-H in C=CC(C)CCl 102.5, Br-H in Br 87.2; formed C-Br in C=CC(CCl)CBr 72.0, H-H in [H][H] 104.1; ΔH 189.7 - 176.1 = 13.6 kcal/mol